# Calculated geometry and vibrations (gas phase, Å, at the energy minimum)

## CC(C)(C)[C@@]1(/C=N/O)CCc2nscc21, C11H16N2OS

31
CC(C)(C)[C@@]1(/C=N/O)CCc2nscc21 C11H16N2OS
C -1.117 1.075 0.017
H -1.217 2.160 -1.923
H 0.390 0.730 -2.455
H -1.327 0.640 3.249
H 1.250 2.236 -0.527
C -1.528 1.998 -0.904
C -0.188 -0.120 0.121
N -1.128 -2.361 0.117
N -2.703 2.231 1.294
C -0.928 -1.274 -0.514
C 1.214 0.058 -0.544
C 1.838 1.398 -0.155
C 2.136 -1.076 -0.092
H -1.322 -1.154 -1.521
H 2.837 1.467 -0.587
H 3.082 -1.016 -0.632
H 2.357 -1.014 0.973
H 0.816 -0.983 -2.423
H 2.078 0.238 -2.510
H 1.938 1.510 0.924
C -1.827 1.255 1.232
H -1.940 -4.025 -0.106
H 0.079 -1.336 1.937
H 0.707 0.309 2.043
S -2.711 2.993 -0.171
H 1.692 -2.051 -0.292
C -0.112 -0.302 1.666
C -1.435 0.229 2.248
C 1.108 0.006 -2.071
O -1.850 -3.263 -0.682
H -2.189 -0.560 2.285

Harmonic vibrations (cm^-1): 49, 74, 83, 95, 166, 186, 211, 235, 255, 262, 275, 304, 318, 331, 345, 371, 396, 408, 410, 432, 470, 494, 540, 565, 647, 681, 729, 783, 800, 813, 823, 826, 853, 945, 950, 951, 955, 962, 980, 985, 1010, 1041, 1050, 1084, 1122, 1145, 1188, 1202, 1250, 1267, 1271, 1276, 1292, 1319, 1342, 1402, 1405, 1406, 1431, 1434, 1464, 1479, 1488, 1492, 1493, 1502, 1512, 1517, 1525, 1584, 1688, 3033, 3036, 3040, 3055, 3079, 3106, 3108, 3112, 3116, 3117, 3120, 3121, 3124, 3146, 3242, 3843
Zero-point energy: 161.6 kcal/mol
Entropy at 298.15 K (vibrations below 60 cm^-1 counted as 60): 502.4 J/(mol K)
Rotational constants (GHz): 0.732, 0.443, 0.369

## NC/C=C\P, C3H8NP

13
NC/C=C\P C3H8NP
C -0.667 -0.241 -0.507
C -1.055 -0.736 0.673
H 1.189 0.560 0.164
N 0.513 1.549 -1.626
C 0.671 0.365 -0.784
H 1.416 1.916 -1.893
P -0.030 -0.678 2.181
H 0.039 2.279 -1.112
H -2.048 -1.157 0.760
H 0.880 -1.712 1.865
H -1.346 -0.273 -1.352
H -0.844 -1.518 2.968
H 1.281 -0.353 -1.337

Harmonic vibrations (cm^-1): 23, 82, 171, 241, 311, 435, 546, 670, 700, 846, 849, 897, 924, 990, 1053, 1107, 1120, 1175, 1219, 1327, 1361, 1427, 1501, 1658, 1666, 2399, 2430, 2973, 3049, 3154, 3178, 3507, 3595
Zero-point energy: 66.6 kcal/mol
Entropy at 298.15 K (vibrations below 60 cm^-1 counted as 60): 348.2 J/(mol K)
Rotational constants (GHz): 9.664, 1.832, 1.639

## Nc1ccc(-c2cc([C@@H]3CO3)n[nH]2)cc1, C11H11N3O

26
Nc1ccc(-c2cc([C@@H]3CO3)n[nH]2)cc1 C11H11N3O
C 0.358 1.027 -1.286
C -0.116 -0.636 0.649
H 0.959 -0.285 2.481
H 1.059 4.572 -3.567
H -0.589 1.072 -1.793
C 0.162 -0.841 2.002
C 1.779 2.671 -2.706
H 2.820 2.913 -2.881
C 0.674 0.287 -0.163
H 2.552 0.147 0.807
C -1.941 -2.216 0.841
C -1.652 -2.425 2.191
N -2.449 -3.263 2.968
H -2.765 -2.749 0.383
O 0.999 2.472 -3.891
H -2.941 -3.972 2.450
H -0.187 3.648 -2.579
C -0.588 -1.724 2.763
N 2.529 1.429 -0.766
C -1.181 -1.340 0.083
N 1.973 0.572 0.109
C 0.758 3.640 -3.107
H -0.361 -1.859 3.812
C 1.544 1.717 -1.610
H -1.990 -3.648 3.777
H -1.406 -1.209 -0.966

Harmonic vibrations (cm^-1): 35, 58, 62, 82, 136, 169, 225, 288, 299, 343, 373, 414, 427, 450, 467, 514, 544, 596, 622, 648, 694, 700, 718, 738, 812, 829, 837, 848, 853, 902, 954, 973, 982, 989, 1018, 1033, 1089, 1091, 1103, 1147, 1154, 1175, 1185, 1201, 1220, 1270, 1294, 1312, 1336, 1357, 1382, 1439, 1464, 1498, 1517, 1533, 1568, 1620, 1634, 1660, 1678, 3109, 3163, 3170, 3174, 3186, 3195, 3206, 3267, 3571, 3675, 3679
Zero-point energy: 130.0 kcal/mol
Entropy at 298.15 K (vibrations below 60 cm^-1 counted as 60): 472.3 J/(mol K)
Rotational constants (GHz): 2.024, 0.252, 0.231

## CC(=O)O/C=C(\C)C=O, C6H8O3

17
CC(=O)O/C=C(\C)C=O C6H8O3
H -0.791 2.750 -0.960
C 0.463 0.200 0.567
C 0.630 -1.999 -0.202
H 1.296 1.978 2.163
O 0.020 -0.771 -0.288
H -1.040 -3.023 -1.018
O 0.128 3.526 1.614
H 0.163 -2.535 -2.202
H -1.997 2.246 0.200
O 1.510 -2.242 0.571
H 1.247 -0.103 1.246
C -1.141 1.899 -0.378
C 0.498 2.377 1.512
H 0.506 -3.905 -1.115
H -1.458 1.108 -1.050
C -0.061 1.430 0.540
C 0.029 -2.936 -1.199

Harmonic vibrations (cm^-1): 48, 71, 85, 91, 116, 164, 245, 287, 342, 364, 456, 510, 595, 626, 702, 848, 900, 934, 1005, 1007, 1048, 1072, 1072, 1173, 1234, 1273, 1384, 1411, 1419, 1435, 1479, 1486, 1489, 1491, 1719, 1744, 1832, 2934, 3055, 3068, 3118, 3143, 3157, 3187, 3213
Zero-point energy: 83.0 kcal/mol
Entropy at 298.15 K (vibrations below 60 cm^-1 counted as 60): 421.7 J/(mol K)
Rotational constants (GHz): 4.505, 0.735, 0.637